Isomers of C20H20N2OS, computed (isolated molecules, 298.15 K, from a machine-learned potential, ±1.4 kJ/mol)

| isomer | ΔH relative to the lowest isomer listed (kJ/mol) |
| --- | --- |
| O=C(Nc1ccccc1/C=C/[C@@H]1CS[C@H]2CC[C@H]12)c1ccncc1 | 77.1 |
| O=C(Nc1ccccc1/C=C\[C@@H]1CS[C@@H]2CC[C@H]12)c1ccncc1 | 5.2 |
| O=C(Nc1ccccc1/C=C\[C@@H]1CS[C@@H]2CC[C@@H]12)c1ccncc1 | 78.3 |
| O=C(Nc1ccccc1/C=C/[C@@H]1CS[C@H]2CC[C@@H]12)c1ccncc1 | 0.0 |